Computed electron affinities of radicals (isolated molecules, 298.15 K, ±1.8 kJ/mol)

| radical | anion | electron affinity (kJ/mol) |
| --- | --- | --- |
| CSCC(=O)[CH]S | CSCC(=O)[CH-]S | 186 |
| CS[CH]C(=O)CS | CS[CH-]C(=O)CS | 212 |
| CSCC(=O)C[S] | CSCC(=O)C[S-] | 246 |
| CSCC(=O)COP([O])(=O)O | CSCC(=O)COP(=O)([O-])O | 439 |